A distorted molecule, calculated positions (Å) and forces (eV/Å, ±0.009). Atoms in the order of the SMILES, hydrogens last

O=[N+]([O-])[C@@H](CCO)c1ccccc1

Energy above the relaxed shape: 2.74 eV

| atom | x (Å) | y (Å) | z (Å) | Fx (eV/Å) | Fy (eV/Å) | Fz (eV/Å) |
| --- | --- | --- | --- | --- | --- | --- |
| O1 | -1.69 | -1.39 | 1.35 | -0.28 | 0.21 | -0.19 |
| N2 | -0.51 | -1.64 | 1.05 | -7.65 | 7.41 | -4.57 |
| O3 | 0.12 | -2.37 | 1.58 | 6.98 | -7.00 | 4.54 |
| C4 | 0.00 | -0.78 | -0.14 | -0.47 | -0.41 | 0.33 |
| C5 | -1.05 | -0.70 | -1.29 | 0.33 | -1.13 | 3.81 |
| C6 | -1.49 | -2.01 | -1.78 | 3.47 | 0.67 | -2.50 |
| O7 | -0.30 | -2.69 | -2.33 | -0.03 | 4.07 | 1.12 |
| C8 | 0.48 | 0.53 | 0.43 | 1.89 | 0.09 | -0.66 |
| C9 | -0.46 | 1.44 | 0.92 | 5.62 | 2.45 | 0.69 |
| C10 | -0.03 | 2.69 | 1.45 | 5.34 | -1.80 | -1.80 |
| C11 | 1.44 | 3.00 | 1.37 | -4.71 | -6.25 | -1.64 |
| C12 | 2.33 | 2.02 | 0.85 | -1.40 | 1.87 | 0.85 |
| C13 | 1.96 | 0.82 | 0.36 | -7.04 | 0.90 | 1.49 |
| H14 | 0.80 | -1.40 | -0.42 | 1.40 | -0.47 | -0.79 |
| H15 | -0.60 | -0.13 | -1.99 | 1.20 | 1.76 | -2.50 |
| H16 | -1.86 | -0.18 | -0.83 | -1.09 | 0.60 | 0.05 |
| H17 | -1.86 | -2.59 | -1.07 | -1.58 | -2.53 | 3.72 |
| H18 | -2.26 | -1.93 | -2.47 | -1.05 | 0.35 | -1.79 |
| H19 | -0.53 | -3.52 | -2.56 | -0.97 | -3.45 | -0.98 |
| H20 | -1.42 | 1.24 | 1.00 | -4.72 | -1.40 | 0.08 |
| H21 | -0.64 | 3.44 | 1.81 | -1.54 | 1.22 | 0.72 |
| H22 | 1.73 | 3.90 | 1.62 | 1.72 | 4.35 | 1.43 |
| H23 | 3.33 | 2.24 | 0.81 | 2.27 | 0.77 | -0.03 |
| H24 | 2.52 | 0.14 | -0.10 | 2.32 | -2.27 | -1.36 |